Conformers, computed (isolated molecules, atoms numbered as in the SMILES, hydrogens last, ±0.004 eV):

**c1cnnc(C2CC2)c1**

conformer: shape; ΔE (eV)
1: N4-C5-C6-C7 -35°; 0.000
2: N4-C5-C6-C7 145°; 0.057

**CP(C)[C@H](CC=O)Cc1ccc(F)cc1**

conformer: shape | ΔE (eV)
1: C1-P2-C4-C5 -164°; P2-C4-C5-C6 97°; C4-C5-C6-O7 7°; P2-C4-C8-C9 -178°; C4-C8-C9-C10 -118° | 0.000
2: C1-P2-C4-C5 34°; P2-C4-C5-C6 162°; C4-C5-C6-O7 -6°; P2-C4-C8-C9 62°; C4-C8-C9-C10 -92° | 0.002
3: C1-P2-C4-C5 -70°; P2-C4-C5-C6 171°; C4-C5-C6-O7 -7°; P2-C4-C8-C9 79°; C4-C8-C9-C10 102° | 0.003
4: C1-P2-C4-C5 -68°; P2-C4-C5-C6 164°; C4-C5-C6-O7 -7°; P2-C4-C8-C9 -86°; C4-C8-C9-C10 -59° | 0.008
5: C1-P2-C4-C5 59°; P2-C4-C5-C6 89°; C4-C5-C6-O7 10°; P2-C4-C8-C9 -169°; C4-C8-C9-C10 -118° | 0.029

**CC(C)C[C@H](CN)C(N)=O**

1: C1-C2-C4-C5 -180°; C2-C4-C5-C6 -69°; C4-C5-C6-N7 166°; C5-C6-N7-H23 178°; C4-C5-C8-N9 154°; hydrogen bond N9-H···N7 2.01 Å | 0.000
2: C1-C2-C4-C5 180°; C2-C4-C5-C6 -58°; C4-C5-C6-N7 -176°; C5-C6-N7-H23 76°; C4-C5-C8-N9 -88° | 0.006
3: C1-C2-C4-C5 166°; C2-C4-C5-C6 -165°; C4-C5-C6-N7 -55°; C5-C6-N7-H23 -168°; C4-C5-C8-N9 67°; hydrogen bond N9-H···N7 2.09 Å | 0.012
4: C1-C2-C4-C5 -61°; C2-C4-C5-C6 -156°; C4-C5-C6-N7 179°; C5-C6-N7-H23 -163°; C4-C5-C8-N9 -144° | 0.017
5: C1-C2-C4-C5 -60°; C2-C4-C5-C6 -159°; C4-C5-C6-N7 180°; C5-C6-N7-H23 -164°; C4-C5-C8-N9 -143° | 0.047

**O=C(COc1cncc2occc12)Nc1cc(Br)ccn1**

1: O1-C2-C3-O4 164°; C2-C3-O4-C5 -78°; C3-O4-C5-C6 6°; O1-C2-N14-C15 -2°; C2-N14-C15-C16 2° | 0.000
2: O1-C2-C3-O4 163°; C2-C3-O4-C5 -77°; C3-O4-C5-C6 6°; O1-C2-N14-C15 -3°; C2-N14-C15-C16 0° | 0.000
3: O1-C2-C3-O4 166°; C2-C3-O4-C5 -86°; C3-O4-C5-C6 -167°; O1-C2-N14-C15 -1°; C2-N14-C15-C16 0° | 0.027
4: O1-C2-C3-O4 -179°; C2-C3-O4-C5 -179°; C3-O4-C5-C6 179°; O1-C2-N14-C15 1°; C2-N14-C15-C16 -1° | 0.080
5: O1-C2-C3-O4 178°; C2-C3-O4-C5 167°; C3-O4-C5-C6 111°; O1-C2-N14-C15 0°; C2-N14-C15-C16 0° | 0.090